## Calculated effects of one substituent (isolated molecules, 298.15 K, ±2 kJ/mol)

### Bond dissociation enthalpy

substituent: molecule, product, bond dissociation enthalpy (kJ/mol)
hydroxymethyl: COC(=O)CNC(=O)NCCO, COC(=O)CNC(=O)[N]CCO + [H], 423.1
H: CNC(=O)NCC(=O)OC, C[N]C(=O)NCC(=O)OC + [H], 425.6
tert-butyl: COC(=O)CNC(=O)NCC(C)(C)C, COC(=O)CNC(=O)[N]CC(C)(C)C + [H], 426.7
methyl: CCNC(=O)NCC(=O)OC, CC[N]C(=O)NCC(=O)OC + [H], 427.1
vinyl: C=CCNC(=O)NCC(=O)OC, C=CC[N]C(=O)NCC(=O)OC + [H], 427.9
ethyl: CCCNC(=O)NCC(=O)OC, CCC[N]C(=O)NCC(=O)OC + [H], 429.4
ethynyl: C#CCNC(=O)NCC(=O)OC, C#CC[N]C(=O)NCC(=O)OC + [H], 429.6
phenyl: COC(=O)CNC(=O)NCc1ccccc1, COC(=O)CNC(=O)[N]Cc1ccccc1 + [H], 429.7
cyclopropyl: COC(=O)CNC(=O)NCC1CC1, COC(=O)CNC(=O)[N]CC1CC1 + [H], 429.9
carbamoyl: COC(=O)CNC(=O)NCC(N)=O, COC(=O)CNC(=O)[N]CC(N)=O + [H], 431.5
trifluoromethyl: COC(=O)CNC(=O)NCC(F)(F)F, COC(=O)CNC(=O)[N]CC(F)(F)F + [H], 431.9
carboxy: COC(=O)CNC(=O)NCC(=O)O, COC(=O)CNC(=O)[N]CC(=O)O + [H], 432.4
amino: COC(=O)CNC(=O)NCN, COC(=O)CNC(=O)[N]CN + [H], 432.7
aminomethyl: COC(=O)CNC(=O)NCCN, COC(=O)CNC(=O)[N]CCN + [H], 433.6
hydroxy: COC(=O)CNC(=O)NCO, COC(=O)CNC(=O)[N]CO + [H], 438.3
fluoro: COC(=O)CNC(=O)NCF, COC(=O)CNC(=O)[N]CF + [H], 439.4
methoxycarbonyl: COC(=O)CNC(=O)NCC(=O)OC, COC(=O)C[N]C(=O)NCC(=O)OC + [H], 440.5
dimethylamino: COC(=O)CNC(=O)NCN(C)C, COC(=O)CNC(=O)[N]CN(C)C + [H], 441.3
chloro: COC(=O)CNC(=O)NCCl, COC(=O)CNC(=O)[N]CCl + [H], 443.3
nitro: COC(=O)CNC(=O)NC[N+](=O)[O-], COC(=O)CNC(=O)[N]C[N+](=O)[O-] + [H], 450.9

### Proton affinity

substituent: molecule, product, proton affinity (kJ/mol)
fluoro: COCOC(=O)C(O)F, COC[OH+]C(=O)C(O)F, 721.2
hydroxy: COCOC(=O)C(O)O, COC[OH+]C(=O)C(O)O, 749.2
formyl: COCOC(=O)C(O)C=O, COC[OH+]C(=O)C(O)C=O, 752.4
mercapto: COCOC(=O)C(O)S, COC[OH+]C(=O)C(O)S, 752.4
ethynyl: C#CC(O)C(=O)OCOC, C#CC(O)C(=O)[OH+]COC, 755.1
H: COCOC(=O)CO, COC[OH+]C(=O)CO, 755.2
methylthio: COCOC(=O)C(O)SC, COC[OH+]C(=O)C(O)SC, 762.7
vinyl: C=CC(O)C(=O)OCOC, C=CC(O)C(=O)[OH+]COC, 767.9
methyl: COCOC(=O)C(C)O, COC[OH+]C(=O)C(C)O, 768.3
ethyl: CCC(O)C(=O)OCOC, CCC(O)C(=O)[OH+]COC, 770.9
methoxycarbonyl: COCOC(=O)C(O)C(=O)OC, COC[OH+]C(=O)C(O)C(=O)OC, 772.2
isopropyl: COCOC(=O)C(O)C(C)C, COC[OH+]C(=O)C(O)C(C)C, 774.8
phenyl: COCOC(=O)C(O)c1ccccc1, COC[OH+]C(=O)C(O)c1ccccc1, 775.6
cyclopropyl: COCOC(=O)C(O)C1CC1, COC[OH+]C(=O)C(O)C1CC1, 778.4
benzyl: COCOC(=O)C(O)Cc1ccccc1, COC[OH+]C(=O)C(O)Cc1ccccc1, 788.9
hydroxymethyl: COCOC(=O)C(O)CO, COC[OH+]C(=O)C(O)CO, 795.4